## Effects of one substituent, computed (isolated molecules, 298.15 K, from a machine-learned potential, ±0.4 kcal/mol)

### Addition of hydrogen cyanide to the carbonyl group with C#N

substituent: molecule | product | reaction enthalpy (kcal/mol)
H: O=CCC(=O)S | N#CC(O)CC(=O)S | -15.5
allyl: C=CCC(=O)CC(=O)S | C=CCC(O)(C#N)CC(=O)S | -13.8
methyl: CC(=O)CC(=O)S | CC(O)(C#N)CC(=O)S | -13.0
chloromethyl: O=C(S)CC(=O)CCl | N#CC(O)(CCl)CC(=O)S | -12.8
cyano: N#CC(=O)CC(=O)S | N#CC(O)(C#N)CC(=O)S | -11.3
phenyl: O=C(S)CC(=O)c1ccccc1 | N#CC(O)(CC(=O)S)c1ccccc1 | -9.5

### Bond dissociation enthalpy

substituent: molecule | product | bond dissociation enthalpy (kcal/mol)
4-nitrophenyl: O=[N+]([O-])c1ccc(C(O)CCl)cc1 | O=[N+]([O-])c1ccc([C](O)CCl)cc1 + [H] | 82.8
silyl: OC([SiH3])CCl | O[C]([SiH3])CCl + [H] | 88.4
aminomethyl: NCC(O)CCl | NC[C](O)CCl + [H] | 90.5
methylthio: CSC(O)CCl | CS[C](O)CCl + [H] | 91.0
methyl: CC(O)CCl | C[C](O)CCl + [H] | 93.3
H: OCCCl | O[CH]CCl + [H] | 94.3
chloromethyl: OC(CCl)CCl | O[C](CCl)CCl + [H] | 94.5
methoxymethyl: COCC(O)CCl | COC[C](O)CCl + [H] | 95.2

### Deprotonation enthalpy

substituent: molecule | product | deprotonation enthalpy (kcal/mol)
methylsulfonyl: CS(=O)(=O)CC(=O)CCO | CS(=O)(=O)CC(=O)[CH-]CO | 341.8
nitro: O=C(CCO)C[N+](=O)[O-] | O=C([CH-]CO)C[N+](=O)[O-] | 342.3
methylsulfinyl: CS(=O)CC(=O)CCO | CS(=O)CC(=O)[CH-]CO | 345.5
2-hydroxyethyl: O=C(CCO)CCCO | O=C([CH-]CO)CCCO | 346.1
chloro: O=C(CCl)CCO | O=C([CH-]CO)CCl | 349.0
fluoro: O=C(CF)CCO | O=C([CH-]CO)CF | 351.5
benzyl: O=C(CCO)CCc1ccccc1 | O=C([CH-]CO)CCc1ccccc1 | 353.3
methoxymethyl: COCCC(=O)CCO | COCCC(=O)[CH-]CO | 356.4